Isomers, calculated (isolated molecules, 298.15 K)

C11H12BN5O3 (±0.9 kcal/mol):

isomer: enthalpy above the lowest of these (kcal/mol)
O/N=C/c1ncnc(B(O)OCNc2ccccc2)n1: 0.0
OB(O)[C@]1(C[C@@H]2Cc3n[nH]nc32)Cc2ncncc2O1: 20.3

C7H15NO2S (±0.5 kcal/mol):

NS(=O)(=O)C1CCCCCC1: 0.0
CNC1(S(C)(=O)=O)CCCC1: 11.3
N[C@]1(CO)C[C@@H](CCO)CS1: 4.2

C4H7BrO (±0.3 kcal/mol):

C[C@H](Br)[C@H]1CO1: 27.1
C[C@H](C=O)CBr: 6.6
CC(=O)[C@H](C)Br: 0.0
C=CCOCBr: 27.3
BrCC[C@H]1CO1: 29.4
Br[C@H]1CCOC1: 12.0
CC(=O)CCBr: 0.3
C[C@H](Br)CC=O: 5.1
CC[C@H](Br)C=O: 6.9
C=C[C@H](Br)CO: 17.6

C20H28O (±0.9 kcal/mol):

C=C(c1ccccc1)[C@H](C)[C@H]1CC[C@@H]2OCCCC[C@H]2C1: 25.3
O[C@H](c1ccccc1)[C@H]1CCC[C@@]23CCCC[C@@H]2CC[C@@H]13: 0.0

C8H13Cl (±0.19 kcal/mol):

CC[C@H]1C=CCC[C@H]1Cl: 0.2
CC[C@H]1C=CCC[C@@H]1Cl: 0.0

C11H12S (±0.2 kcal/mol):

C=CC/C=C/C(=C)c1cccs1: 0.0
C=CC/C=C\C(=C)c1cccs1: 1.1

C11H19N7O2 (±0.3 kcal/mol):

CC[C@]1(N)C[C@H]2NCN[C@H]2[C@H](OC(=O)c2nnn[nH]2)C1: 0.0
CC[C@]1(N)C[C@H]2NCN[C@@H]2[C@H](OC(=O)c2nnn[nH]2)C1: 6.4
CC[C@]1(N)C[C@@H]2NCN[C@H]2[C@@H](OC(=O)c2nnn[nH]2)C1: 2.9
CC[C@]1(N)C[C@H]2NCN[C@H]2[C@@H](OC(=O)c2nnn[nH]2)C1: 1.2

C5H6N2Si (±0.4 kcal/mol):

N#Cc1ccc([SiH3])[nH]1: 0.0
C#Cc1cc([SiH3])n[nH]1: 43.0
C#Cc1cc([SiH3])[nH]n1: 42.6